Conformers (computed, isolated molecules, atoms numbered as in the SMILES, hydrogens last, from a machine-learned potential, ±0.004 eV)

**N[C@H](O)/C=C/C(=O)[N+](=O)[O-]**

conformer: shape | ΔE (eV)
1: H11-N1-C2-O3 -68°; N1-C2-O3-H14 65°; N1-C2-C4-C5 126°; C4-C5-C6-O7 -3°; C5-C6-N8-O9 -3° | 0.000
2: H11-N1-C2-O3 79°; N1-C2-O3-H14 40°; N1-C2-C4-C5 116°; C4-C5-C6-O7 1°; C5-C6-N8-O9 176° | 0.005
3: H11-N1-C2-O3 68°; N1-C2-O3-H14 -57°; N1-C2-C4-C5 133°; C4-C5-C6-O7 -3°; C5-C6-N8-O9 168° | 0.009
4: H11-N1-C2-O3 54°; N1-C2-O3-H14 67°; N1-C2-C4-C5 129°; C4-C5-C6-O7 -179°; C5-C6-N8-O9 95° | 0.016
5: H11-N1-C2-O3 -63°; N1-C2-O3-H14 176°; N1-C2-C4-C5 -126°; C4-C5-C6-O7 1°; C5-C6-N8-O9 -2° | 0.035

**N[C@H](O)/C=C\C(=O)[N+](=O)[O-]**

1: H11-N1-C2-O3 54°; N1-C2-O3-H14 163°; N1-C2-C4-C5 -161°; C4-C5-C6-O7 -14°; C5-C6-N8-O9 176°; hydrogen bond O3-H···O7 2.17 Å | 0.000
2: H11-N1-C2-O3 75°; N1-C2-O3-H14 45°; N1-C2-C4-C5 -81°; C4-C5-C6-O7 11°; C5-C6-N8-O9 -175° | 0.005
3: H11-N1-C2-O3 -164°; N1-C2-O3-H14 -66°; N1-C2-C4-C5 23°; C4-C5-C6-O7 -118°; C5-C6-N8-O9 -179°; hydrogen bond O3-H···O10 2.06 Å | 0.040

**c1cnnc(CCCc2cocn2)c1**

1: N4-C5-C6-C7 -93°; C5-C6-C7-C8 65°; C6-C7-C8-C9 64°; C7-C8-C9-C10 -104° | 0.000
2: N4-C5-C6-C7 109°; C5-C6-C7-C8 -55°; C6-C7-C8-C9 82°; C7-C8-C9-C10 -122° | 0.002
3: N4-C5-C6-C7 -76°; C5-C6-C7-C8 -64°; C6-C7-C8-C9 -66°; C7-C8-C9-C10 -102° | 0.009
4: N4-C5-C6-C7 46°; C5-C6-C7-C8 56°; C6-C7-C8-C9 54°; C7-C8-C9-C10 -119° | 0.039
5: N4-C5-C6-C7 -105°; C5-C6-C7-C8 63°; C6-C7-C8-C9 -178°; C7-C8-C9-C10 -121° | 0.062

**PCCCl**

1: H5-P1-C2-C3 48°; P1-C2-C3-Cl4 -179° | 0.000
2: H5-P1-C2-C3 -48°; P1-C2-C3-Cl4 68° | 0.049
3: H5-P1-C2-C3 171°; P1-C2-C3-Cl4 179° | 0.061
4: H5-P1-C2-C3 -179°; P1-C2-C3-Cl4 -65° | 0.061
5: H5-P1-C2-C3 -163°; P1-C2-C3-Cl4 -62° | 0.104

**CC(=O)[C@H](O)C(=O)OCCN**

1: C1-C2-C4-O5 21°; C2-C4-O5-H16 -112°; C2-C4-C6-O7 111°; C4-C6-O8-C9 170°; C6-O8-C9-C10 -156°; hydrogen bond O5-H···O7 2.04 Å | 0.000
2: C1-C2-C4-O5 41°; C2-C4-O5-H16 -119°; C2-C4-C6-O7 120°; C4-C6-O8-C9 171°; C6-O8-C9-C10 -94°; hydrogen bond O5-H···O7 2.02 Å | 0.025
3: C1-C2-C4-O5 18°; C2-C4-O5-H16 -112°; C2-C4-C6-O7 109°; C4-C6-O8-C9 171°; C6-O8-C9-C10 -163°; hydrogen bond O5-H···O7 2.05 Å | 0.027
4: C1-C2-C4-O5 -164°; C2-C4-O5-H16 -19°; C2-C4-C6-O7 -83°; C4-C6-O8-C9 -175°; C6-O8-C9-C10 88°; hydrogen bond O5-H···O3 2.04 Å | 0.049
5: C1-C2-C4-O5 34°; C2-C4-O5-H16 -117°; C2-C4-C6-O7 116°; C4-C6-O8-C9 179°; C6-O8-C9-C10 86°; hydrogen bond O5-H···O7 2.02 Å | 0.078

**CN(/C=C\P(C)C)CC#N**

1: C1-N2-C3-C4 152°; C3-C4-P5-C6 -120°; C1-N2-C8-C9 -73° | 0.000
2: C1-N2-C3-C4 -9°; C3-C4-P5-C6 -134°; C1-N2-C8-C9 -67° | 0.070